**Bracelet cut from zinc oxide, Zn12O12, calculated**

Root-mean-square spreads of the atoms along three axes (Å): as cut 4.5 × 2.4 × 1.0, relaxed 2.8 × 2.0 × 0.9

Energy released: 19.9 eV, ±2%

**Dumbbell cut from silver, Ag34**

Root-mean-square spreads of the atoms along three axes (Å): as cut 7.5 × 1.6 × 1.5, relaxed 3.3 × 1.9 × 1.8

Energy released: 11.4 eV, error not measured

**Elephant cut from germanium, Ge100H78, heated, 1.5 ps at each temperature**

temperature (K)  bonds left from before heating  pieces  outcome
300              100%                            1       holds its shape
700              100%                            1       holds its shape
1100             100%                            1       holds its shape
1600             100%                            1       holds its shape
2200             91%                             3       loses a piece

Pieces at the end of 2200 K: Ge100H76 and 2 H

**Heart cut from table salt, Na18Cl18, heated, 1.5 ps at each temperature**

{"temperature (K)": "300", "bonds left from before heating": "94%", "pieces": "1", "outcome": "bends but holds"}
{"temperature (K)": "700", "bonds left from before heating": "73%", "pieces": "1", "outcome": "rearranges"}
{"temperature (K)": "1100", "bonds left from before heating": "66%", "pieces": "1", "outcome": "loses its order"}
{"temperature (K)": "1600", "bonds left from before heating": "43%", "pieces": "1", "outcome": "loses its order"}
{"temperature (K)": "2200", "bonds left from before heating": "24%", "pieces": "3", "outcome": "loses its order and sheds a piece"}

Pieces at the end of 2200 K: Na16Cl16 and 2 NaCl

**Horse cut from silicon, H74Si62, heated, 1.5 ps at each temperature**

temperature (K)  bonds left from before heating  pieces  outcome
300              100%                            1       holds its shape
700              100%                            1       holds its shape
1100             100%                            1       holds its shape
1600             100%                            1       holds its shape
2200             100%                            1       holds its shape

**Table cut from gold, Au40**

Root-mean-square spreads of the atoms along three axes (Å): as cut 3.9 × 3.8 × 2.7, relaxed 2.5 × 2.4 × 2.3

Energy released: 35.2 eV, error not measured

As cut (Å):
Au -4.05 -4.05 -4.07
Au -4.01 -4.04 -0.01
Au -4.02 -2.03 -2.03
Au -4.05 4.03 -4.05
Au -4.03 4.06 0.02
Au -4.07 6.06 -2.01
Au -2.01 -4.03 -6.05
Au -2.03 -4.04 -2.03
Au -2.05 -4.07 2.03
Au -2.02 -2.02 -4.04
Au -2.00 -2.01 -0.03
Au -2.02 0.01 2.00
Au -1.98 4.03 -2.02
Au -1.99 4.06 2.01
Au -2.03 6.08 -4.03
Au -2.01 6.09 0.02
Au -0.00 -2.01 2.04
Au 0.00 2.06 2.04
Au 2.00 -4.04 2.01
Au 2.04 0.02 2.03
Au 2.05 4.07 2.04
Au 4.06 -4.04 -4.08
Au 4.03 -4.06 -0.02
Au 4.06 -2.00 -2.01
Au 4.04 -2.02 2.02
Au 4.02 2.03 2.03
Au 4.07 4.05 -4.08
Au 4.08 4.03 0.02
Au 3.97 6.06 -2.01
Au 6.08 -4.06 -6.10
Au 6.05 -4.04 -2.00
Au 6.05 -4.08 2.02
Au 6.08 -2.04 -4.05
Au 6.10 -2.06 -0.00
Au 6.08 0.00 2.04
Au 6.08 4.04 -6.04
Au 6.08 4.06 -2.01
Au 6.09 4.02 2.02
Au 6.05 6.07 -4.06
Au 6.04 6.07 0.03

Relaxed (Å):
Au -0.87 -1.94 -2.81
Au -1.65 -3.81 -1.12
Au -2.37 -1.19 -0.60
Au -2.05 0.49 -2.88
Au -3.26 1.41 -0.67
Au -1.94 3.20 -2.26
Au 1.43 -2.42 -4.11
Au 1.08 -3.49 -1.54
Au -0.27 -2.48 0.71
Au 0.08 -0.03 -4.44
Au -0.09 0.31 0.03
Au -2.18 0.58 1.68
Au 0.34 1.73 -2.20
Au -1.30 2.93 0.46
Au 0.52 4.22 -3.26
Au -0.56 5.14 -0.94
Au -0.10 -0.72 2.75
Au 0.40 1.91 2.35
Au 2.00 -2.33 2.19
Au 2.37 0.19 3.26
Au 1.24 3.99 0.77
Au 2.66 -0.24 -5.39
Au 2.08 -1.17 -0.40
Au 2.50 0.20 -2.68
Au 4.40 -1.13 1.85
Au 3.07 2.66 2.25
Au 1.60 2.20 -4.68
Au 2.32 1.54 -0.26
Au 2.10 5.47 -1.32
Au 3.94 -2.61 -5.12
Au 3.57 -2.76 -2.43
Au 3.65 -3.23 0.22
Au 5.00 -0.65 -3.55
Au 4.90 -0.90 -0.83
Au 4.91 1.04 3.41
Au 4.34 1.79 -4.55
Au 4.89 1.65 -1.91
Au 5.00 1.35 0.74
Au 3.20 3.61 -2.91
Au 3.91 3.73 -0.24